A relaxed molecule: calculated positions (Å); atoms in no particular order

23
C6H14O2S
C -0.734 -0.799 -0.366
H -2.489 -0.480 -1.572
H -2.826 -0.819 0.127
H -0.729 -1.845 -0.690
H 2.790 1.305 -1.808
H -1.012 -1.451 1.667
H 3.730 -0.039 -2.480
H -0.624 -0.057 3.587
C -0.334 -0.802 1.100
H 2.237 0.476 -3.283
H 0.385 0.987 -0.832
H 1.042 0.266 3.056
C -2.158 -0.279 -0.554
H -0.157 0.079 -2.246
H -1.836 1.319 0.463
S 1.841 -0.855 -1.315
H -0.097 1.614 3.282
H 0.687 -1.180 1.224
C 0.243 -0.013 -1.235
C 0.000 0.582 2.957
O -0.413 0.521 1.609
O -2.274 1.119 -0.371
C 2.726 0.347 -2.319

Bonds of each atom but hydrogen, with their lengths:
C1: H4 1.095, C9 1.520, C13 1.528, C19 1.526
C9: C1 1.520, H6 1.097, H18 1.096, O21 1.420
C13: C1 1.528, H2 1.089, H3 1.096, O22 1.415
S16: C19 1.808, C23 1.799
C19: C1 1.526, H11 1.087, H14 1.091, S16 1.808
C20: H8 1.093, H12 1.093, H17 1.086, O21 1.411
O21: C9 1.420, C20 1.411
O22: C13 1.415, H15 0.963
C23: H5 1.088, H7 1.088, H10 1.089, S16 1.799

SMILES: COC[C@@H](CO)CSC

Atoms in the order of the SMILES: C20, O21, C9, C1, C13, O22, C19, S16, C23